# Computed deprotonation enthalpies (gas phase, 298.15 K, ±0.5 kcal/mol)

## N#Cc1ccc(-c2ccn[nH]2)cc1

| ion formed | atom | deprotonation enthalpy (kcal/mol) |
| --- | --- | --- |
| N#Cc1ccc(-c2ccn[n-]2)cc1 | N | 335.5 |

## N#Cc1ccn[nH]1

| ion formed | atom | deprotonation enthalpy (kcal/mol) |
| --- | --- | --- |
| N#Cc1ccn[n-]1 | N | 333.9 |

## NC(=O)c1cc(Cc2ccccc2)n[nH]1

| ion formed | atom | deprotonation enthalpy (kcal/mol) |
| --- | --- | --- |
| NC(=O)c1cc(Cc2ccccc2)n[n-]1 | N | 338.1 |
| [NH-]C(=O)c1cc(Cc2ccccc2)n[nH]1 | N | 347.4 |

## NC(=O)c1cc(O)[nH]n1

| ion formed | atom | deprotonation enthalpy (kcal/mol) |
| --- | --- | --- |
| NC(=O)c1cc([O-])[nH]n1 | O | 331.9 |
| NC(=O)c1cc(O)[n-]n1 | N | 336.6 |
| [NH-]C(=O)c1cc(O)[nH]n1 | N | 363.6 |

## NC(=O)c1cc[nH]n1

| ion formed | atom | deprotonation enthalpy (kcal/mol) |
| --- | --- | --- |
| NC(=O)c1cc[n-]n1 | N | 341.5 |
| [NH-]C(=O)c1cc[nH]n1 | N | 363.9 |

## NCc1cc(Br)[nH]n1

| ion formed | atom | deprotonation enthalpy (kcal/mol) |
| --- | --- | --- |
| NCc1cc(Br)[n-]n1 | N | 339.9 |
| [NH-]Cc1cc(Br)[nH]n1 | N | 390.4 |

## NCc1cc(C(=O)O)n[nH]1

| ion formed | atom | deprotonation enthalpy (kcal/mol) |
| --- | --- | --- |
| NCc1cc(C(=O)O)n[n-]1 | N | 332.9 |
| NCc1cc(C(=O)[O-])n[nH]1 | O | 347.3 |

## NCc1cc(C2CC2)[nH]n1

| ion formed | atom | deprotonation enthalpy (kcal/mol) |
| --- | --- | --- |
| NCc1cc(C2CC2)[n-]n1 | N | 350.1 |
| [NH-]Cc1cc(C2CC2)[nH]n1 | N | 395.4 |

## NCc1cc(C2CC2)n[nH]1

| ion formed | atom | deprotonation enthalpy (kcal/mol) |
| --- | --- | --- |
| NCc1cc(C2CC2)n[n-]1 | N | 351.3 |
| [NH-]Cc1cc(C2CC2)n[nH]1 | N | 381.4 |

## NCc1cc(CC(=O)O)n[nH]1

| ion formed | atom | deprotonation enthalpy (kcal/mol) |
| --- | --- | --- |
| NCc1cc(CC(=O)O)n[n-]1 | N | 333.1 |
| NCc1cc(CC(=O)[O-])n[nH]1 | O | 344.8 |
| NCc1cc([CH-]C(=O)O)n[nH]1 | C | 356.9 |
| [NH-]Cc1cc(CC(=O)O)n[nH]1 | N | 369.6 |

## NCc1cc(Cc2ccccc2)n[nH]1

| ion formed | atom | deprotonation enthalpy (kcal/mol) |
| --- | --- | --- |
| NCc1cc(Cc2ccccc2)n[n-]1 | N | 348.7 |
| [NH-]Cc1cc(Cc2ccccc2)n[nH]1 | N | 379.3 |

## NCc1cc(O)n[nH]1

| ion formed | atom | deprotonation enthalpy (kcal/mol) |
| --- | --- | --- |
| NCc1cc(O)n[n-]1 | N | 350.4 |
| NCc1cc([O-])n[nH]1 | O | 356.2 |
| [NH-]Cc1cc(O)n[nH]1 | N | 379.9 |